Conformers, computed (gas phase, atoms numbered as in the SMILES, hydrogens last, machine-learned potential, ±0.4 kJ/mol):

**F[C@H]1C[C@@H](c2ccccc2)CO1**

conformer	shape	energy above the lowest (kJ/mol)
1	C3-C4-C5-C6 54°	0.00
2	C3-C4-C5-C6 -94°	6.99

**COCOc1cccc(CO)c1**

conformer	shape	energy above the lowest (kJ/mol)
1	C1-O2-C3-O4 66°; O2-C3-O4-C5 74°; C3-O4-C5-C6 -11°; C8-C9-C10-O11 49°; C9-C10-O11-H23 53°	0.00
2	C1-O2-C3-O4 -64°; O2-C3-O4-C5 -73°; C3-O4-C5-C6 -169°; C8-C9-C10-O11 -74°; C9-C10-O11-H23 -51°	0.85
3	C1-O2-C3-O4 -64°; O2-C3-O4-C5 -74°; C3-O4-C5-C6 -168°; C8-C9-C10-O11 -19°; C9-C10-O11-H23 176°	4.30
4	C1-O2-C3-O4 -64°; O2-C3-O4-C5 -74°; C3-O4-C5-C6 12°; C8-C9-C10-O11 -30°; C9-C10-O11-H23 175°	4.76
5	C1-O2-C3-O4 -68°; O2-C3-O4-C5 175°; C3-O4-C5-C6 -174°; C8-C9-C10-O11 -134°; C9-C10-O11-H23 56°	8.11

**COC(Cc1ccc(C#N)cc1)OC**

conformer	shape	energy above the lowest (kJ/mol)
1	C1-O2-C3-C4 59°; O2-C3-C4-C5 164°; C3-C4-C5-C6 81°; O2-C3-O13-C14 -66°	0.00
2	C1-O2-C3-C4 66°; O2-C3-C4-C5 67°; C3-C4-C5-C6 -76°; O2-C3-O13-C14 -63°	3.86
3	C1-O2-C3-C4 -64°; O2-C3-C4-C5 -69°; C3-C4-C5-C6 69°; O2-C3-O13-C14 62°	4.09
4	C1-O2-C3-C4 -173°; O2-C3-C4-C5 70°; C3-C4-C5-C6 -80°; O2-C3-O13-C14 -155°	4.56

**COCC(=O)OC**

conformer	shape	energy above the lowest (kJ/mol)
1	C1-O2-C3-C4 -75°; O2-C3-C4-O5 3°; C3-C4-O6-C7 180°	0.00
2	C1-O2-C3-C4 75°; O2-C3-C4-O5 -170°; C3-C4-O6-C7 178°	3.51
3	C1-O2-C3-C4 180°; O2-C3-C4-O5 0°; C3-C4-O6-C7 180°	6.64
4	C1-O2-C3-C4 -179°; O2-C3-C4-O5 -172°; C3-C4-O6-C7 179°	7.40

15
COCC(=O)OC conformer 1, 0.00 kJ/mol
C 0.677 2.411 0.448
O 0.975 1.679 -0.727
C 0.032 0.695 -1.006
C 0.139 -0.519 -0.103
O 0.907 -0.656 0.810
O -0.764 -1.441 -0.474
C -0.746 -2.639 0.309
H 1.435 3.182 0.535
H -0.308 2.882 0.366
H 0.705 1.773 1.331
H 0.192 0.362 -2.031
H -0.994 1.076 -0.939
H -0.946 -2.410 1.353
H 0.223 -3.126 0.231
H -1.526 -3.268 -0.102

15
COCC(=O)OC conformer 2, 3.51 kJ/mol
C -1.316 -1.285 1.196
O -1.619 -0.856 -0.116
C -1.363 0.502 -0.307
C 0.098 0.901 -0.432
O 0.453 2.052 -0.419
O 0.921 -0.138 -0.593
C 2.297 0.226 -0.764
H -0.247 -1.210 1.402
H -1.621 -2.324 1.267
H -1.868 -0.695 1.933
H -1.841 0.796 -1.241
H -1.788 1.117 0.493
H 2.407 0.888 -1.619
H 2.665 0.731 0.125
H 2.825 -0.705 -0.926

15
COCC(=O)OC conformer 3, 6.64 kJ/mol
C 1.109 -0.585 2.634
O 0.767 0.279 1.575
C 0.176 -0.423 0.526
C -0.179 0.532 -0.588
O 0.009 1.715 -0.599
O -0.753 -0.155 -1.591
C -1.138 0.650 -2.711
H 0.225 -1.090 3.034
H 1.556 0.027 3.412
H 1.830 -1.342 2.311
H 0.848 -1.188 0.118
H -0.741 -0.933 0.843
H -1.578 -0.035 -3.426
H -1.860 1.402 -2.403
H -0.269 1.145 -3.136

15
COCC(=O)OC conformer 4, 7.40 kJ/mol
C 0.924 -2.052 -1.513
O 0.220 -1.218 -0.620
C 0.629 0.112 -0.749
C -0.081 1.030 0.216
O 0.038 2.228 0.154
O -0.810 0.391 1.127
C -1.470 1.256 2.059
H 0.756 -1.751 -2.551
H 1.999 -2.027 -1.310
H 0.554 -3.061 -1.368
H 1.703 0.222 -0.556
H 0.439 0.499 -1.756
H -2.040 0.602 2.707
H -2.124 1.947 1.533
H -0.738 1.823 2.628

**O=C(O)n1ncnc1[C@H](O)c1ccccc1**

conformer	shape	energy above the lowest (kJ/mol)
1	O1-C2-O3-H17 -179°; O1-C2-N4-N5 177°; N7-C8-C9-O10 -127°; C8-C9-O10-H20 -68°; C8-C9-C11-C12 -39°; hydrogen bond O3-H···N5 1.96 Å; hydrogen bond O10-H···O1 1.91 Å	0.00
2	O1-C2-O3-H17 179°; O1-C2-N4-N5 -177°; N7-C8-C9-O10 26°; C8-C9-O10-H20 -28°; C8-C9-C11-C12 66°; hydrogen bond O3-H···N5 1.98 Å; hydrogen bond O10-H···N7 2.19 Å	4.15
3	O1-C2-O3-H17 -1°; O1-C2-N4-N5 172°; N7-C8-C9-O10 -123°; C8-C9-O10-H20 -68°; C8-C9-C11-C12 -35°; hydrogen bond O10-H···O1 1.91 Å	14.92
4	O1-C2-O3-H17 0°; O1-C2-N4-N5 -174°; N7-C8-C9-O10 21°; C8-C9-O10-H20 -21°; C8-C9-C11-C12 62°; hydrogen bond O10-H···N7 2.12 Å	17.22

**CO/C(CSC)=N\CCN**

conformer	shape	energy above the lowest (kJ/mol)
1	C1-O2-C3-C4 10°; O2-C3-C4-S5 75°; C3-C4-S5-C6 62°; C3-N7-C8-C9 -176°; N7-C8-C9-N10 61°	0.00
2	C1-O2-C3-C4 -11°; O2-C3-C4-S5 -74°; C3-C4-S5-C6 -64°; C3-N7-C8-C9 -179°; N7-C8-C9-N10 62°	1.20
3	C1-O2-C3-C4 -11°; O2-C3-C4-S5 -74°; C3-C4-S5-C6 -63°; C3-N7-C8-C9 -178°; N7-C8-C9-N10 -59°	1.50
4	C1-O2-C3-C4 -17°; O2-C3-C4-S5 -71°; C3-C4-S5-C6 -60°; C3-N7-C8-C9 93°; N7-C8-C9-N10 60°	4.71
5	C1-O2-C3-C4 -12°; O2-C3-C4-S5 -74°; C3-C4-S5-C6 -63°; C3-N7-C8-C9 -176°; N7-C8-C9-N10 -179°	7.38